Enthalpies of homolysis, calculated (isolated molecules, 298.15 K, machine-learned potential, ±2 kJ/mol)

CC(C)(C)c1cnc(C(C)(C)C)cn1:

bond	radicals formed	enthalpy of homolysis (kJ/mol)
C-C	methyl radical, [CH3] + C[C](C)c1cnc(C(C)(C)C)cn1	318
C-C	tert-butyl radical, C[C](C)C + CC(C)(C)c1cn[c]cn1	404
C-H	[CH2]C(C)(C)c1cnc(C(C)(C)C)cn1 + hydrogen atom, [H]	429
C-H	CC(C)(C)c1[c]nc(C(C)(C)C)cn1 + hydrogen atom, [H]	441

CC(C)(C)c1cnc(C(F)(F)F)cn1:

bond	radicals formed	enthalpy of homolysis (kJ/mol)
C-C	methyl radical, [CH3] + C[C](C)c1cnc(C(F)(F)F)cn1	315
C-C	tert-butyl radical, C[C](C)C + FC(F)(F)c1cn[c]cn1	409
C-C	CC(C)(C)c1cn[c]cn1 + F[C](F)F	434
C-F	CC(C)(C)c1cnc([C](F)F)cn1 + fluorine atom, [F]	496
C-H	[CH2]C(C)(C)c1cnc(C(F)(F)F)cn1 + hydrogen atom, [H]	429
C-H	CC(C)(C)c1[c]nc(C(F)(F)F)cn1 + hydrogen atom, [H]	447
C-H	CC(C)(C)c1cnc(C(F)(F)F)[c]n1 + hydrogen atom, [H]	451

CC(C)(C)c1cnc(C=O)cn1:

bond	radicals formed	enthalpy of homolysis (kJ/mol)
C-C	methyl radical, [CH3] + C[C](C)c1cnc(C=O)cn1	311
C-C	tert-butyl radical, C[C](C)C + O=Cc1cn[c]cn1	408
C-C	CC(C)(C)c1cn[c]cn1 + formyl radical, [CH]=O	391
C-H	[CH2]C(C)(C)c1cnc(C=O)cn1 + hydrogen atom, [H]	428
C-H	CC(C)(C)c1[c]nc(C=O)cn1 + hydrogen atom, [H]	447
C-H	CC(C)(C)c1cnc([C]=O)cn1 + hydrogen atom, [H]	389
C-H	CC(C)(C)c1cnc(C=O)[c]n1 + hydrogen atom, [H]	453

CC(C)(C)c1cnc(CN)cn1:

bond	radicals formed	enthalpy of homolysis (kJ/mol)
C-C	methyl radical, [CH3] + C[C](C)c1cnc(CN)cn1	314
C-C	tert-butyl radical, C[C](C)C + NCc1cn[c]cn1	402
C-C	CC(C)(C)c1cn[c]cn1 + [CH2]N	385
C-N	[CH2]c1cnc(C(C)(C)C)cn1 + amino radical, [NH2]	309
C-H	[CH2]C(C)(C)c1cnc(CN)cn1 + hydrogen atom, [H]	428
C-H	CC(C)(C)c1[c]nc(CN)cn1 + hydrogen atom, [H]	441
C-H	CC(C)(C)c1cnc([CH]N)cn1 + hydrogen atom, [H]	315
N-H	CC(C)(C)c1cnc(C[NH])cn1 + hydrogen atom, [H]	417
C-H	CC(C)(C)c1cnc(CN)[c]n1 + hydrogen atom, [H]	442

CC(C)(C)c1cnc(Cc2ccccc2)cn1:

bond	radicals formed	enthalpy of homolysis (kJ/mol)
C-C	methyl radical, [CH3] + C[C](C)c1cnc(Cc2ccccc2)cn1	317
C-C	tert-butyl radical, C[C](C)C + [c]1cnc(Cc2ccccc2)cn1	405
C-C	CC(C)(C)c1cn[c]cn1 + benzyl radical, [CH2]c1ccccc1	367
C-C	[CH2]c1cnc(C(C)(C)C)cn1 + phenyl radical, [c]1ccccc1	383
C-H	[CH2]C(C)(C)c1cnc(Cc2ccccc2)cn1 + hydrogen atom, [H]	429
C-H	CC(C)(C)c1[c]nc(Cc2ccccc2)cn1 + hydrogen atom, [H]	443
C-H	CC(C)(C)c1cnc([CH]c2ccccc2)cn1 + hydrogen atom, [H]	340
C-H	CC(C)(C)c1cnc(Cc2[c]cccc2)cn1 + hydrogen atom, [H]	471
C-H	CC(C)(C)c1cnc(Cc2c[c]ccc2)cn1 + hydrogen atom, [H]	471
C-H	CC(C)(C)c1cnc(Cc2cc[c]cc2)cn1 + hydrogen atom, [H]	472
C-H	CC(C)(C)c1cnc(Cc2ccccc2)[c]n1 + hydrogen atom, [H]	444

CC(C)(C)c1cnc(N)cn1:

bond	radicals formed	enthalpy of homolysis (kJ/mol)
C-C	methyl radical, [CH3] + C[C](C)c1cnc(N)cn1	317
C-C	tert-butyl radical, C[C](C)C + Nc1cn[c]cn1	409
C-N	CC(C)(C)c1cn[c]cn1 + amino radical, [NH2]	438
C-H	[CH2]C(C)(C)c1cnc(N)cn1 + hydrogen atom, [H]	428
C-H	CC(C)(C)c1[c]nc(N)cn1 + hydrogen atom, [H]	445
N-H	CC(C)(C)c1cnc([NH])cn1 + hydrogen atom, [H]	393
C-H	CC(C)(C)c1cnc(N)[c]n1 + hydrogen atom, [H]	439